Calculated enthalpies of homolysis (gas phase, 298.15 K, ±2 kJ/mol)

**O=C1CCN1**

bond	radicals formed	enthalpy of homolysis (kJ/mol)
N-H	O=C1CC[N]1 + hydrogen atom, [H]	453.0
C-H	O=C1[CH]CN1 + hydrogen atom, [H]	423.0
C-H	O=C1C[CH]N1 + hydrogen atom, [H]	410.1

**O=C1NC(B(O)O)C1C1CC1**

bond	radicals formed	enthalpy of homolysis (kJ/mol)
B-O	O=C1NC([B]O)C1C1CC1 + hydroxyl radical, [OH]	628.3
O-H	[O]B(O)C1NC(=O)C1C1CC1 + hydrogen atom, [H]	479.5
C-H	O=C1NC(B(O)O)C1C1[CH]C1 + hydrogen atom, [H]	457.7
C-H	O=C1NC(B(O)O)C1[C]1CC1 + hydrogen atom, [H]	443.1
N-H	O=C1[N]C(B(O)O)C1C1CC1 + hydrogen atom, [H]	440.8
C-B	O=C1N[CH]C1C1CC1 + O[B]O	426.3
C-C	O=C1[CH]C(B(O)O)N1 + [CH]1CC1	413.0
C-H	O=C1NC(B(O)O)[C]1C1CC1 + hydrogen atom, [H]	385.8
C-H	O=C1N[C](B(O)O)C1C1CC1 + hydrogen atom, [H]	363.6

**O=C1NC(Br)C1CO**

bond	radicals formed	enthalpy of homolysis (kJ/mol)
N-H	O=C1[N]C(Br)C1CO + hydrogen atom, [H]	464.5
O-H	[O]CC1C(=O)NC1Br + hydrogen atom, [H]	447.3
C-H	O=C1NC(Br)[C]1CO + hydrogen atom, [H]	416.3
C-H	O=C1N[C](Br)C1CO + hydrogen atom, [H]	410.3
C-H	O=C1NC(Br)C1[CH]O + hydrogen atom, [H]	397.7
C-O	[CH2]C1C(=O)NC1Br + hydroxyl radical, [OH]	397.2
C-C	O=C1[CH]C(Br)N1 + [CH2]O	371.1
C-Br	O=C1N[CH]C1CO + bromine atom, [Br]	293.7

**O=C1NC(C(F)F)C1[N+](=O)[O-]**

bond	radicals formed	enthalpy of homolysis (kJ/mol)
C-F	O=C1NC([CH]F)C1[N+](=O)[O-] + fluorine atom, [F]	496.5
N-H	O=C1[N]C(C(F)F)C1[N+](=O)[O-] + hydrogen atom, [H]	461.8
C-H	O=C1NC(C(F)F)[C]1[N+](=O)[O-] + hydrogen atom, [H]	427.0
C-H	O=C1NC([C](F)F)C1[N+](=O)[O-] + hydrogen atom, [H]	426.2
C-H	O=C1N[C](C(F)F)C1[N+](=O)[O-] + hydrogen atom, [H]	413.3
C-C	O=C1N[CH]C1[N+](=O)[O-] + F[CH]F	384.3
C-N	O=C1[CH]C(C(F)F)N1 + O=[N+][O-]	232.1

**O=C1NC(C2CC2)C1C(F)(F)F**

bond	radicals formed	enthalpy of homolysis (kJ/mol)
C-F	O=C1NC(C2CC2)C1[C](F)F + fluorine atom, [F]	529.2
N-H	O=C1[N]C(C2CC2)C1C(F)(F)F + hydrogen atom, [H]	458.9
C-H	O=C1NC(C2[CH]C2)C1C(F)(F)F + hydrogen atom, [H]	456.9
C-H	O=C1NC([C]2CC2)C1C(F)(F)F + hydrogen atom, [H]	450.0
C-H	O=C1NC(C2CC2)[C]1C(F)(F)F + hydrogen atom, [H]	435.6
C-C	O=C1N[CH]C1C(F)(F)F + [CH]1CC1	419.3
C-C	O=C1[CH]C(C2CC2)N1 + F[C](F)F	414.7
C-H	O=C1N[C](C2CC2)C1C(F)(F)F + hydrogen atom, [H]	405.3

**O=C1NC(C2CCC2)C1c1ccc(Cl)cc1**

bond	radicals formed	enthalpy of homolysis (kJ/mol)
C-H	O=C1NC(C2CCC2)C1c1c[c]c(Cl)cc1 + hydrogen atom, [H]	478.8
C-H	O=C1NC(C2CCC2)C1c1[c]cc(Cl)cc1 + hydrogen atom, [H]	471.0
N-H	O=C1[N]C(C2CCC2)C1c1ccc(Cl)cc1 + hydrogen atom, [H]	453.3
C-C	O=C1[CH]C(C2CCC2)N1 + Clc1cc[c]cc1	437.5
C-H	O=C1NC(C2[CH]CC2)C1c1ccc(Cl)cc1 + hydrogen atom, [H]	419.6
C-H	O=C1NC(C2C[CH]C2)C1c1ccc(Cl)cc1 + hydrogen atom, [H]	418.3
C-H	O=C1NC([C]2CCC2)C1c1ccc(Cl)cc1 + hydrogen atom, [H]	410.8
C-Cl	O=C1NC(C2CCC2)C1c1cc[c]cc1 + chlorine atom, [Cl]	406.3
C-H	O=C1N[C](C2CCC2)C1c1ccc(Cl)cc1 + hydrogen atom, [H]	403.7
C-C	O=C1N[CH]C1c1ccc(Cl)cc1 + [CH]1CCC1	382.8
C-H	O=C1NC(C2CCC2)[C]1c1ccc(Cl)cc1 + hydrogen atom, [H]	359.5

**O=C1NC(C2CO2)C1F**

bond	radicals formed	enthalpy of homolysis (kJ/mol)
C-F	O=C1[CH]C(C2CO2)N1 + fluorine atom, [F]	459.1
N-H	O=C1[N]C(C2CO2)C1F + hydrogen atom, [H]	456.4
C-H	O=C1NC(C2[CH]O2)C1F + hydrogen atom, [H]	438.1
C-H	O=C1NC([C]2CO2)C1F + hydrogen atom, [H]	432.6
C-H	O=C1NC(C2CO2)[C]1F + hydrogen atom, [H]	417.3
C-H	O=C1N[C](C2CO2)C1F + hydrogen atom, [H]	402.0
C-C	O=C1N[CH]C1F + [CH]1CO1	398.4

**O=C1NC(CCl)C1C(F)F**

bond	radicals formed	enthalpy of homolysis (kJ/mol)
C-F	O=C1NC(CCl)C1[CH]F + fluorine atom, [F]	499.3
N-H	O=C1[N]C(CCl)C1C(F)F + hydrogen atom, [H]	462.3
C-H	O=C1NC(CCl)[C]1C(F)F + hydrogen atom, [H]	427.9
C-H	O=C1NC(CCl)C1[C](F)F + hydrogen atom, [H]	427.8
C-H	O=C1NC([CH]Cl)C1C(F)F + hydrogen atom, [H]	408.2
C-H	O=C1N[C](CCl)C1C(F)F + hydrogen atom, [H]	402.5
C-C	O=C1[CH]C(CCl)N1 + F[CH]F	398.2
C-C	O=C1N[CH]C1C(F)F + [CH2]Cl	371.8
C-Cl	[CH2]C1NC(=O)C1C(F)F + chlorine atom, [Cl]	351.5